Reaction energies (computed, gas phase, 298.15 K, from a machine-learned potential, ±0.7 kcal/mol):

| reaction | type | heat of reaction (kcal/mol) |
| --- | --- | --- |
| CC(CC#N)N=[N+]=[N-] + ClCl = CC(N=[N+]=[N-])C(Cl)C#N + Cl | chlorination of a saturated carbon | -22.9 |
| CC(CC#N)N=[N+]=[N-] + [H][H] = CC(N)CC#N + N#N | reduction of the azide with hydrogen | -77.9 |
| CC(CC#N)N=[N+]=[N-] + O = CC(CC(N)=O)N=[N+]=[N-] | addition of water to the C≡N bond | -18.2 |
| CC(CC#N)N=[N+]=[N-] + C = CC + N#CCCN=[N+]=[N-] | exchange of groups with methane | 6.9 |
| CC(=O)NCC(=O)Nc1cccc(O)c1 + O[N+](=O)[O-] = CC(=O)NCC(=O)Nc1ccc([N+](=O)[O-])c(O)c1 + O | nitration of the aromatic ring with nitric acid | -34.5 |
| CC(=O)NCC(=O)Nc1cccc(O)c1 + ClCl = CC(=O)NCC(=O)Nc1cccc(O)c1Cl + Cl | chlorination of the aromatic ring | -29.0 |
| CC(=O)NCC(=O)Nc1cccc(O)c1 + ClCl = CC(=O)NCC(=O)Nc1cc(O)ccc1Cl + Cl | chlorination of the aromatic ring | -28.4 |
| CC(=O)NCC(=O)Nc1cccc(O)c1 + O = CC(=O)NCC(=O)O + Nc1cccc(O)c1 | hydrolysis of the C(=O)-N bond | 5.1 |